Calculated enthalpies of isomers of C8H15F2N (isolated molecules, 298.15 K, machine-learned potential, ±0.9 kJ/mol)

isomer: enthalpy above the lowest of these (kJ/mol)
CN(C)[C@@H]1CC[C@@H](C(F)F)C1: 0
CN(C)[C@@H]1CC[C@H](C(F)F)C1: 0